## Enthalpies of isomers (computed, isolated molecules, 298.15 K)

### C6H7NO3 (±0.8 kJ/mol)

| isomer | ΔH relative to the lowest isomer listed (kJ/mol) |
| --- | --- |
| N#C[C@@H]1C[C@H](C(=O)O)CO1 | 2.5 |
| N#C[C@@H]1C[C@@H](C(=O)O)CO1 | 0.0 |

### C10H17ClO (±2 kJ/mol)

| isomer | ΔH relative to the lowest isomer listed (kJ/mol) |
| --- | --- |
| CC(C)(C)[C@@]12CC[C@@H](Cl)[C@@H]1OC2 | 53.4 |
| CO[C@@H]1C[C@@H]2CC[C@@H](Cl)C[C@H]2C1 | 0.0 |